**Geometry and vibrations (calculated, gas phase, Å, at the energy minimum)**

CC(C)[C@@H]1CC[C@@H]1C1CC1, C10H18:

Vibrational wavenumbers, cm⁻¹: 66, 102, 119, 142, 193, 223, 229, 258, 300, 308, 376, 414, 454, 547, 667, 759, 764, 821, 832, 887, 904, 928, 932, 943, 956, 960, 982, 990, 1027, 1048, 1060, 1074, 1095, 1139, 1147, 1164, 1198, 1204, 1219, 1228, 1231, 1253, 1263, 1272, 1285, 1315, 1316, 1353, 1401, 1407, 1418, 1440, 1472, 1485, 1494, 1497, 1505, 1510, 1515, 1518, 3012, 3023, 3025, 3030, 3047, 3051, 3062, 3094, 3100, 3107, 3109, 3120, 3122, 3138, 3142, 3148, 3224, 3237
Zero-point energy: 678.3 kJ/mol
Entropy at 298.15 K (vibrations below 60 cm^-1 counted as 60): 423.6 J/(mol K)
Rotational constants (GHz): 1.849, 1.011, 0.737

28
CC(C)[C@@H]1CC[C@@H]1C1CC1
H -0.490 1.255 1.865
H 2.555 -0.338 -1.669
H 0.790 -3.488 1.558
H -0.437 -0.846 -2.116
C 1.103 -2.456 1.565
H 0.535 0.378 -2.951
H 0.872 1.591 -0.824
H -1.670 0.143 -0.028
H 1.898 -0.012 0.689
C -1.105 1.063 -0.209
C 0.271 0.682 -0.718
H 0.654 -0.625 2.733
H -0.475 -1.886 0.149
H 2.168 -2.304 1.674
C 1.135 -0.396 0.009
H -1.306 2.808 -1.467
H -1.995 2.092 1.482
H -2.846 2.144 -0.924
H -1.936 1.332 -2.199
H -0.741 -1.789 2.624
C 0.189 -1.442 2.200
H 1.750 -1.916 -1.541
C -1.007 1.835 1.101
C 1.633 -0.844 -1.388
C -1.844 1.881 -1.262
C 0.356 -1.473 0.708
C 0.400 -0.154 -2.011
H -0.454 2.765 0.950

CC(C)[C@@H]1CC[C@H]1C1CC1, C10H18:

Vibrational wavenumbers, cm⁻¹: 57, 84, 103, 162, 169, 223, 225, 256, 301, 313, 374, 412, 472, 503, 606, 762, 790, 810, 830, 892, 905, 925, 929, 941, 954, 970, 985, 1000, 1030, 1047, 1073, 1095, 1112, 1136, 1139, 1169, 1203, 1203, 1216, 1225, 1235, 1253, 1258, 1266, 1274, 1314, 1331, 1356, 1401, 1403, 1419, 1444, 1472, 1486, 1493, 1497, 1506, 1510, 1515, 1519, 2996, 3009, 3020, 3025, 3029, 3049, 3055, 3095, 3100, 3108, 3110, 3121, 3122, 3139, 3141, 3146, 3225, 3239
Zero-point energy: 677.6 kJ/mol
Entropy at 298.15 K (vibrations below 60 cm^-1 counted as 60): 428.3 J/(mol K)
Rotational constants (GHz): 1.971, 0.924, 0.668

28
CC(C)[C@@H]1CC[C@H]1C1CC1
C 1.387 -0.834 -1.545
H 0.159 3.244 -1.210
C 0.268 -0.849 -0.478
H 2.352 -1.043 -1.082
C -0.700 1.598 -0.079
C -0.280 3.055 -0.230
C 1.162 0.683 -1.702
C -0.781 -2.308 1.412
H -1.131 3.725 -0.105
C 0.483 0.680 -0.313
H -2.201 2.001 1.432
C 0.423 -1.764 0.695
H 1.268 -1.470 -2.420
H 0.463 3.315 0.527
H -1.445 1.373 -0.851
C 0.051 -3.214 0.546
H 1.238 0.849 0.465
H 2.033 1.318 -1.848
H 0.667 -3.954 1.032
H 1.292 -1.564 1.311
H -0.699 -1.024 -0.961
H -1.752 -2.019 1.038
H -0.726 -2.438 2.482
C -1.332 1.358 1.286
H -0.615 1.581 2.079
H -0.366 -3.520 -0.402
H 0.429 0.897 -2.482
H -1.647 0.323 1.406

c1ccc(/N=N/[C@@H]2CCCCCO2)nc1, C11H15N3O:

Vibrational wavenumbers, cm⁻¹: 24, 48, 56, 95, 142, 187, 229, 250, 270, 301, 338, 385, 416, 438, 461, 508, 550, 558, 622, 645, 675, 752, 772, 802, 836, 846, 866, 888, 907, 927, 985, 998, 1005, 1010, 1014, 1034, 1054, 1065, 1074, 1117, 1124, 1144, 1162, 1189, 1216, 1236, 1253, 1279, 1290, 1305, 1318, 1328, 1332, 1369, 1388, 1391, 1401, 1405, 1413, 1463, 1478, 1490, 1495, 1500, 1502, 1522, 1583, 1625, 1632, 3017, 3030, 3033, 3036, 3042, 3070, 3077, 3080, 3084, 3095, 3100, 3180, 3192, 3213, 3225
Zero-point energy: 666.7 kJ/mol
Entropy at 298.15 K (vibrations below 60 cm^-1 counted as 60): 475.0 J/(mol K)
Rotational constants (GHz): 1.773, 0.255, 0.238

30
c1ccc(/N=N/[C@@H]2CCCCCO2)nc1
O -0.380 1.910 -0.888
H 1.135 2.679 2.345
C -2.353 -3.863 -0.429
C -1.569 -5.003 -0.566
C -0.409 -2.587 -0.926
H -0.055 4.281 0.040
H -1.986 -5.991 -0.436
N 0.353 -3.662 -1.083
H 1.196 0.605 1.221
H -0.961 1.562 1.076
C 1.243 3.231 1.406
H 1.759 4.161 1.654
H 2.215 2.900 -0.499
C -1.765 -2.622 -0.607
N 0.285 -1.353 -1.166
N -0.209 -0.389 -0.556
H 0.997 0.799 -1.795
H -1.947 2.667 0.124
H -3.405 -3.942 -0.191
H 2.403 0.301 -0.008
H -2.318 -1.701 -0.510
C 1.598 0.979 0.276
C 2.120 2.402 0.469
H 0.414 -5.712 -1.005
C -0.922 2.373 0.346
C -0.140 3.568 0.863
C -0.227 -4.848 -0.888
H -0.726 4.052 1.648
H 3.122 2.346 0.895
C 0.533 0.857 -0.811

C=C[C@@H]1CCC[C@]2(NC(C)=O)SCCC[C@H]12, C13H21NOS:

Vibrational wavenumbers, cm⁻¹: 16, 65, 77, 93, 99, 110, 156, 170, 213, 220, 251, 257, 289, 307, 327, 352, 371, 395, 442, 449, 475, 489, 541, 545, 567, 632, 649, 700, 708, 743, 769, 817, 864, 886, 898, 918, 932, 940, 948, 982, 1004, 1017, 1025, 1032, 1037, 1055, 1059, 1073, 1081, 1097, 1135, 1152, 1183, 1200, 1212, 1231, 1246, 1275, 1288, 1301, 1311, 1315, 1328, 1341, 1347, 1355, 1371, 1381, 1386, 1400, 1405, 1432, 1457, 1479, 1482, 1488, 1494, 1495, 1496, 1506, 1511, 1540, 1690, 1744, 2994, 3023, 3027, 3032, 3034, 3053, 3056, 3074, 3076, 3076, 3080, 3081, 3099, 3109, 3131, 3136, 3139, 3150, 3153, 3238, 3632
Zero-point energy: 852.4 kJ/mol
Entropy at 298.15 K (vibrations below 60 cm^-1 counted as 60): 531.2 J/(mol K)
Rotational constants (GHz): 0.588, 0.429, 0.365

37
C=C[C@@H]1CCC[C@]2(NC(C)=O)SCCC[C@H]12
H 2.038 -1.231 -1.879
H -1.761 0.507 -0.290
C -1.102 0.216 2.277
H -1.173 0.440 3.342
C -1.170 3.625 -0.581
H 1.492 2.196 -0.432
C 2.820 0.553 -0.895
C -1.938 -3.405 -1.216
H -0.241 2.129 1.784
H -1.224 4.407 -1.325
H -1.209 -2.253 0.881
H -1.530 -4.303 -1.673
H 3.659 -1.429 -1.216
H 3.757 0.794 -0.393
N -0.683 -1.831 0.136
H 1.023 -0.060 2.388
C 2.690 -0.962 -1.052
H -2.397 -3.659 -0.262
H 0.135 -1.550 2.580
H -1.998 -0.355 2.016
C -0.827 -2.388 -1.097
S 2.033 -1.741 0.440
H -1.251 3.923 0.455
H 2.866 0.993 -1.894
C -0.928 1.169 -0.022
H -0.930 2.115 -1.998
C 0.360 0.367 -0.312
C -1.074 1.500 1.457
C 0.156 -0.608 2.024
H -2.700 -3.007 -1.882
O -0.139 -2.085 -2.057
H 1.903 1.205 0.947
C 1.650 1.166 -0.113
C -1.012 2.351 -0.941
H -1.989 2.071 1.621
H 0.309 0.061 -1.358
C 0.385 -0.921 0.539

CP(C)c1cnnc(NO)n1, C5H9N4OP:

Vibrational wavenumbers, cm⁻¹: 23, 94, 128, 134, 175, 193, 210, 234, 255, 270, 323, 372, 392, 451, 517, 544, 666, 681, 691, 739, 761, 810, 833, 888, 896, 920, 934, 974, 1019, 1093, 1123, 1190, 1246, 1320, 1335, 1351, 1433, 1462, 1464, 1475, 1479, 1482, 1552, 1574, 1580, 3037, 3042, 3127, 3131, 3136, 3150, 3202, 3582, 3603
Zero-point energy: 396.5 kJ/mol
Entropy at 298.15 K (vibrations below 60 cm^-1 counted as 60): 443.8 J/(mol K)
Rotational constants (GHz): 2.078, 0.569, 0.468

20
CP(C)c1cnnc(NO)n1
C 1.492 0.640 0.785
H -1.485 2.094 1.162
H 0.295 -3.342 -0.904
H -2.668 1.572 -1.833
H -1.627 3.475 0.055
C 0.905 -1.812 0.240
H -0.108 3.184 0.889
C -1.966 0.833 -1.446
H -2.400 0.331 -0.583
N 1.897 -1.581 1.092
N 2.193 -0.308 1.371
N 0.566 -3.125 0.044
O 1.529 -4.055 0.476
P -0.412 1.698 -1.024
H 2.143 -3.501 0.991
N 0.158 -0.902 -0.415
H 1.768 1.654 1.035
H -1.773 0.098 -2.222
C 0.452 0.354 -0.133
C -0.960 2.695 0.421